## Proton affinities, computed (isolated molecules, 298.15 K, machine-learned potential, ±1.9 kJ/mol)

### CC(CCl)CC=O

ion formed: atom | proton affinity (kJ/mol)
CC(CCl)CC=[OH+]: O | 812

### NC(O)C(=O)NCO

[NH3+]C(O)C(=O)NCO: N | 888
NC(O)C(=[OH+])NCO: O | 880